**Calculated enthalpies of homolysis of CCC(N)C(=O)NCF (gas phase, 298.15 K, ±0.5 kcal/mol)**

{"bond": "C-C", "radicals_formed": "[CH2]C + N[CH]C(=O)NCF", "enthalpy_of_homolysis_kcal_per_mol": 72.1}
{"bond": "C-H", "radicals_formed": "CC[C](N)C(=O)NCF + [H]", "enthalpy_of_homolysis_kcal_per_mol": 81.9}
{"bond": "C-N", "radicals_formed": "CC[CH]C(=O)NCF + [NH2]", "enthalpy_of_homolysis_kcal_per_mol": 83.8}
{"bond": "C-C", "radicals_formed": "CC[CH]N + O=[C]NCF", "enthalpy_of_homolysis_kcal_per_mol": 84.0}
{"bond": "C-C", "radicals_formed": "[CH3] + [CH2]C(N)C(=O)NCF", "enthalpy_of_homolysis_kcal_per_mol": 90.0}
{"bond": "C-N", "radicals_formed": "CCC(N)[C]=O + [NH]CF", "enthalpy_of_homolysis_kcal_per_mol": 97.0}
{"bond": "C-H", "radicals_formed": "C[CH]C(N)C(=O)NCF + [H]", "enthalpy_of_homolysis_kcal_per_mol": 98.1}
{"bond": "C-H", "radicals_formed": "CCC(N)C(=O)N[CH]F + [H]", "enthalpy_of_homolysis_kcal_per_mol": 98.3}
{"bond": "N-H", "radicals_formed": "CCC([NH])C(=O)NCF + [H]", "enthalpy_of_homolysis_kcal_per_mol": 100.5}
{"bond": "C-H", "radicals_formed": "[CH2]CC(N)C(=O)NCF + [H]", "enthalpy_of_homolysis_kcal_per_mol": 100.6}
{"bond": "C-N", "radicals_formed": "CCC(N)C([NH])=O + [CH2]F", "enthalpy_of_homolysis_kcal_per_mol": 102.8}
{"bond": "C-F", "radicals_formed": "[CH2]NC(=O)C(N)CC + [F]", "enthalpy_of_homolysis_kcal_per_mol": 108.8}
{"bond": "N-H", "radicals_formed": "CCC(N)C(=O)[N]CF + [H]", "enthalpy_of_homolysis_kcal_per_mol": 112.3}